## Computed reaction enthalpies from bond strengths (gas phase, 298.15 K, bond dissociation enthalpies in kcal/mol, ±0.5 kcal/mol)

C#CCCCS(C)(=O)=O + methane (C) -> CCCS(C)(=O)=O + propyne (C#CC)
Broken: C-C in C#CCCCS(C)(=O)=O 77.9, C-H in methane (C) 104.7
Formed: C-C in CCCS(C)(=O)=O 88.9, C-H in propyne (C#CC) 91.5
ΔH = 182.6 - 180.4 = 2.2 kcal/mol